Computed electron affinities of radicals (isolated molecules, 298.15 K, machine-learned potential, ±2 kJ/mol)

radical,anion,electron affinity (kJ/mol)
[CH2]S(=O)(=O)CC(=O)Cc1ccccc1,[CH2-]S(=O)(=O)CC(=O)Cc1ccccc1,255.7
CS(=O)(=O)[CH]C(=O)Cc1ccccc1,CS(=O)(=O)[CH-]C(=O)Cc1ccccc1,319.6
CS(=O)(=O)CC(=O)[CH]c1ccccc1,CS(=O)(=O)CC(=O)[CH-]c1ccccc1,258.0
[CH2]S(=O)(=O)OCC(=O)CCc1ccccc1,[CH2-]S(=O)(=O)OCC(=O)CCc1ccccc1,269.0
CS(=O)(=O)O[CH]C(=O)CCc1ccccc1,CS(=O)(=O)O[CH-]C(=O)CCc1ccccc1,247.6
[CH2]S(=O)CC(=O)CCC#N,[CH2-]S(=O)CC(=O)CCC#N,234.2
CS(=O)[CH]C(=O)CCC#N,CS(=O)[CH-]C(=O)CCC#N,300.2
CS(=O)CC(=O)[CH]CC#N,CS(=O)CC(=O)[CH-]CC#N,282.3
CS(=O)CC(=O)C[CH]C#N,CS(=O)CC(=O)C[CH-]C#N,215.0
CS[CH]C(=O)CC(=O)O,CS[CH-]C(=O)CC(=O)O,276.0
CSCC(=O)[CH]C(=O)O,CSCC(=O)[CH-]C(=O)O,323.8
CSCC(=O)CC([O])=O,CSCC(=O)CC(=O)[O-],381.3
CS[CH]C(=O)CC(C)(C)C,CS[CH-]C(=O)CC(C)(C)C,184.3
CSCC(=O)[CH]C(C)(C)C,CSCC(=O)[CH-]C(C)(C)C,197.3
CS[CH]C(=O)CC(N)=O,CS[CH-]C(=O)CC(N)=O,229.5
CSCC(=O)[CH]C(N)=O,CSCC(=O)[CH-]C(N)=O,283.1
CSCC(=O)CC([NH])=O,CSCC(=O)CC([NH-])=O,322.5